Calculated positions (Å), relaxed positions (Å), forces (eV/Å, ±0.009) and work on the way back, half of force times distance (eV), distorted molecules. Atoms in the order of the SMILES, hydrogens last

# C#CCC(=O)Cc1ccc(OC)cc1

atom x y z x0 y0 z0 Fx Fy Fz work
C1 3.49 -2.11 -0.59 3.44 -2.09 -0.65 -4.44 -1.29 1.12 0.06
C2 2.32 -2.45 -0.25 2.35 -2.41 -0.23 5.82 2.16 -1.56 0.11
C3 1.07 -2.78 0.35 1.05 -2.80 0.30 -0.80 0.80 -1.85 0.05
C4 0.82 -2.31 1.71 0.79 -2.25 1.71 -0.36 2.92 0.58 0.09
O5 0.23 -2.98 2.49 0.32 -2.97 2.56 -0.42 -0.97 1.12 0.02
C6 1.08 -0.78 1.96 1.06 -0.78 1.94 -1.36 -1.27 -1.62 0.03
C7 0.13 0.04 1.07 0.15 0.06 1.07 0.76 -0.07 -0.12 0.01
C8 0.60 0.67 -0.07 0.61 0.70 -0.07 -0.93 -0.41 0.97 -0.01
C9 -0.26 1.42 -0.89 -0.24 1.44 -0.89 3.06 -0.19 -0.91 0.03
C10 -1.52 1.58 -0.59 -1.59 1.55 -0.55 -2.56 -0.52 1.91 0.14
O11 -2.46 2.20 -1.32 -2.50 2.25 -1.27 -1.53 -0.02 0.41 0.04
C12 -2.12 2.90 -2.51 -2.04 2.92 -2.42 9.02 -2.60 4.73 0.55
C13 -1.94 0.96 0.64 -2.07 0.91 0.60 -6.03 2.48 -2.99 0.39
C14 -1.26 0.18 1.40 -1.21 0.18 1.39 5.74 -1.35 0.35 0.14
H15 4.44 -1.83 -0.98 4.39 -1.81 -1.02 -0.18 -0.10 0.09 0.00
H16 0.23 -2.43 -0.30 0.26 -2.41 -0.35 0.54 -0.04 0.50 0.00
H17 1.00 -3.81 0.35 0.95 -3.88 0.35 -0.40 -2.43 0.15 0.10
H18 0.86 -0.58 2.98 0.89 -0.58 2.99 0.19 0.14 0.93 0.01
H19 2.07 -0.58 1.64 2.10 -0.57 1.69 0.97 0.39 0.18 0.02
H20 1.62 0.60 -0.38 1.66 0.61 -0.34 0.75 -0.19 0.02 0.01
H21 0.15 1.87 -1.76 0.16 1.93 -1.76 0.39 0.33 -0.78 0.01
H22 -2.88 3.34 -2.82 -2.91 3.42 -2.85 -6.63 3.58 -2.78 0.28
H23 -1.65 2.20 -3.17 -1.64 2.21 -3.15 0.01 -0.08 -0.73 -0.01
H24 -1.31 3.66 -2.15 -1.28 3.66 -2.17 -1.30 -0.89 -1.14 -0.01
H25 -3.05 0.98 0.86 -3.11 1.01 0.84 0.97 0.56 -0.32 -0.02
H26 -1.55 -0.26 2.28 -1.59 -0.31 2.28 -1.28 -0.94 1.76 0.05

Sum of the work: 2.09 eV. Energy above the relaxed shape: 1.96 eV

# CC(=O)O/N=C/S(C)(=O)=O

atom x y z x0 y0 z0 Fx Fy Fz work
C1 -0.35 2.87 2.13 -0.35 2.87 2.13 0.00 0.09 -0.06 0.00
C2 -0.23 2.10 0.85 -0.23 2.10 0.85 -0.09 0.67 0.64 0.00
O3 -0.23 2.53 -0.26 -0.23 2.53 -0.26 0.00 -0.01 0.07 0.00
O4 -0.10 0.76 1.17 -0.10 0.76 1.17 -0.11 1.19 0.01 0.00
N5 0.00 0.08 -0.01 0.01 -0.05 0.03 0.56 -6.63 1.21 0.46
C6 0.10 -1.26 0.36 0.10 -1.26 0.36 -0.32 4.26 -2.02 0.00
S7 0.25 -2.48 -0.92 0.25 -2.48 -0.92 -0.04 0.32 0.21 0.00
C8 0.26 -1.53 -2.40 0.26 -1.53 -2.40 0.01 -0.04 0.00 0.00
O9 1.52 -3.10 -0.74 1.52 -3.10 -0.74 0.04 -0.04 -0.02 0.00
O10 -0.94 -3.26 -0.86 -0.94 -3.26 -0.86 -0.01 -0.04 -0.03 0.00
H11 -1.26 2.57 2.65 -1.26 2.57 2.65 0.00 0.00 0.00 0.00
H12 0.49 2.66 2.78 0.49 2.66 2.78 0.00 -0.01 0.00 0.00
H13 -0.39 3.93 1.89 -0.39 3.93 1.89 0.00 -0.01 0.03 0.00
H14 0.10 -1.64 1.38 0.10 -1.64 1.38 -0.02 0.23 -0.03 0.00
H15 1.11 -0.86 -2.39 1.11 -0.86 -2.39 0.01 0.00 0.00 0.00
H16 0.34 -2.27 -3.19 0.34 -2.27 -3.19 0.00 0.01 -0.01 0.00
H17 -0.67 -0.97 -2.48 -0.67 -0.97 -2.48 -0.03 0.01 0.00 0.00

Sum of the work: 0.46 eV. Energy above the relaxed shape: 0.48 eV

# C=C[C@H](Br)N/C=C\c1ccccc1

atom x y z x0 y0 z0 Fx Fy Fz work
C1 3.05 -1.89 -0.37 3.06 -1.88 -0.37 0.06 0.29 -0.73 0.00
C2 2.88 -1.32 -1.59 2.90 -1.32 -1.57 1.34 -0.82 1.86 0.03
C3 1.62 -0.84 -2.10 1.60 -0.85 -2.11 -2.36 -0.04 -0.40 0.03
Br4 1.97 1.08 -2.78 1.95 1.07 -2.79 -0.02 -0.11 0.00 0.00
N5 0.52 -0.87 -1.19 0.54 -0.90 -1.21 0.91 -1.53 -3.60 0.07
C6 -0.76 -0.73 -1.69 -0.76 -0.71 -1.67 -1.19 1.69 2.96 0.05
C7 -1.77 -0.16 -0.95 -1.75 -0.13 -0.96 1.86 -0.42 -0.83 0.02
C8 -1.63 0.48 0.36 -1.59 0.50 0.36 1.65 0.36 0.14 0.04
C9 -2.52 0.18 1.37 -2.52 0.24 1.37 0.53 1.63 0.78 0.05
C10 -2.39 0.84 2.61 -2.39 0.83 2.62 0.03 -1.20 -0.75 0.00
C11 -1.32 1.66 2.87 -1.33 1.69 2.88 -1.17 0.80 1.91 0.03
C12 -0.44 1.97 1.89 -0.41 1.98 1.88 2.32 0.85 -0.84 0.04
C13 -0.54 1.38 0.66 -0.55 1.39 0.62 -0.51 -0.66 -2.07 0.04
H14 4.05 -2.18 -0.03 4.04 -2.19 -0.04 -0.70 0.17 -0.23 0.00
H15 2.20 -2.07 0.29 2.23 -2.06 0.29 0.33 0.02 -0.17 0.01
H16 3.75 -1.14 -2.20 3.75 -1.17 -2.22 0.09 0.00 -0.24 0.00
H17 1.28 -1.34 -3.04 1.33 -1.33 -3.05 0.43 0.40 0.49 0.01
H18 0.73 -0.49 -0.33 0.74 -0.49 -0.31 0.32 1.22 2.56 0.03
H19 -0.95 -1.13 -2.63 -0.95 -1.13 -2.65 -0.14 -0.64 -1.44 0.01
H20 -2.73 -0.15 -1.37 -2.74 -0.17 -1.39 -1.05 -0.18 -0.50 0.01
H21 -3.36 -0.44 1.18 -3.34 -0.44 1.18 -0.73 -0.72 -0.11 -0.01
H22 -3.10 0.59 3.36 -3.11 0.61 3.40 -0.48 0.05 0.63 0.02
H23 -1.27 2.17 3.85 -1.23 2.15 3.86 0.08 -0.42 -0.58 0.00
H24 0.41 2.67 2.05 0.40 2.67 2.06 -0.81 -0.54 0.03 0.00
H25 0.16 1.63 -0.19 0.15 1.65 -0.17 -0.79 -0.19 1.11 0.01

Sum of the work: 0.49 eV. Energy above the relaxed shape: 0.50 eV

# O=C(/C=C(\O)c1ccc(F)cc1)CBr

atom x y z x0 y0 z0 Fx Fy Fz work
O1 -3.07 1.27 -1.04 -3.01 1.32 -1.14 -0.65 1.51 -1.55 0.10
C2 -2.83 0.58 -0.07 -2.79 0.59 -0.16 -3.77 0.98 -1.91 0.02
C3 -1.60 0.17 0.16 -1.49 0.11 0.18 8.42 -4.14 3.48 0.62
C4 -0.40 0.42 -0.52 -0.40 0.47 -0.57 -5.51 4.20 -2.62 0.17
O5 -0.49 1.34 -1.60 -0.51 1.26 -1.63 2.99 -2.18 1.95 0.03
C6 0.90 0.13 -0.32 0.98 0.03 -0.29 4.87 -4.57 5.90 0.51
C7 1.87 0.14 -1.20 1.95 0.15 -1.29 4.67 1.38 -4.67 0.40
C8 3.37 -0.26 -1.02 3.25 -0.28 -1.07 -5.52 -0.47 2.42 0.28
C9 3.60 -0.85 0.27 3.56 -0.82 0.17 -2.69 4.24 -6.33 0.43
F10 4.77 -1.16 0.50 4.82 -1.23 0.39 4.61 -2.01 2.06 0.07
C11 2.59 -0.81 1.21 2.63 -0.94 1.18 11.54 -5.60 4.94 0.52
C12 1.45 -0.53 0.95 1.33 -0.51 0.95 -15.81 5.16 -2.63 1.00
C13 -3.97 0.02 0.67 -3.97 0.15 0.67 -2.04 11.50 1.93 0.75
Br14 -3.60 0.56 2.62 -3.74 0.63 2.53 -0.40 -0.47 -0.81 0.05
H15 -1.37 -0.53 1.05 -1.37 -0.54 1.03 -0.80 1.04 -1.33 0.01
H16 -1.40 1.38 -1.67 -1.48 1.47 -1.71 -3.85 1.00 -0.92 0.22
H17 1.60 0.60 -2.19 1.67 0.58 -2.24 0.63 -0.71 0.79 0.01
H18 3.92 -0.18 -1.92 4.01 -0.20 -1.83 0.88 -0.16 0.08 0.04
H19 2.88 -1.38 2.16 2.93 -1.35 2.14 -0.54 1.20 -0.98 0.01
H20 0.61 -0.54 1.68 0.61 -0.58 1.74 1.21 -0.46 -0.12 0.01
H21 -4.97 0.59 0.44 -4.87 0.63 0.31 2.18 -1.50 0.24 0.06
H22 -3.96 -0.89 0.66 -4.08 -0.94 0.65 -0.44 -9.94 0.08 0.27

Sum of the work: 5.58 eV. Energy above the relaxed shape: 5.31 eV

# CC/C=C(/CC)C1CC1

atom x y z x0 y0 z0 Fx Fy Fz work
C1 0.33 -3.18 0.18 0.36 -3.20 0.14 2.30 -2.22 -3.17 0.12
C2 1.13 -1.91 0.30 1.12 -1.89 0.29 0.93 1.04 -2.02 0.02
C3 0.67 -0.83 -0.78 0.67 -0.87 -0.71 0.53 -1.65 4.36 0.19
C4 0.11 0.34 -0.54 0.12 0.33 -0.46 0.59 -1.17 3.78 0.16
C5 -0.19 1.21 -1.61 -0.23 1.26 -1.59 -1.81 4.76 2.13 0.18
C6 0.55 2.60 -1.40 0.53 2.59 -1.51 1.54 -3.12 -6.97 0.38
C7 -0.08 0.80 0.97 -0.14 0.83 0.92 0.30 2.17 -2.82 0.09
C8 -1.51 1.34 1.29 -1.53 1.29 1.30 -0.36 -1.83 -0.88 0.04
C9 -0.90 0.08 1.93 -0.96 0.04 1.90 -1.70 -2.23 -1.45 0.12
H10 0.49 -3.63 -0.91 0.47 -3.60 -0.87 -0.44 0.98 2.16 0.06
H11 -0.69 -3.09 0.31 -0.71 -3.05 0.32 -2.32 0.64 0.27 0.04
H12 0.65 -3.99 0.83 0.72 -3.95 0.84 0.35 0.08 0.32 0.02
H13 2.23 -2.14 0.08 2.19 -2.08 0.13 -1.47 0.33 0.47 0.05
H14 1.04 -1.54 1.31 1.01 -1.50 1.30 0.15 0.49 0.37 0.01
H15 0.81 -1.11 -1.74 0.82 -1.14 -1.75 0.47 -0.97 -2.91 0.03
H16 -0.03 0.84 -2.55 -0.02 0.77 -2.54 0.86 -1.12 -2.41 0.03
H17 -1.26 1.49 -1.58 -1.30 1.48 -1.57 0.17 -0.21 -0.01 0.00
H18 0.26 3.24 -2.30 0.26 3.24 -2.34 0.39 -0.46 1.20 -0.02
H19 1.65 2.38 -1.53 1.61 2.41 -1.55 -0.91 0.48 0.43 0.02
H20 0.35 3.09 -0.57 0.31 3.11 -0.58 -1.10 2.13 4.31 0.02
H21 0.74 1.47 1.35 0.66 1.42 1.35 -0.84 -0.84 -0.31 0.05
H22 -1.65 2.19 1.91 -1.62 2.17 1.92 0.10 0.55 0.27 0.00
H23 -2.35 1.14 0.53 -2.31 1.17 0.56 1.60 0.35 1.23 0.06
H24 -1.32 -0.91 1.53 -1.36 -0.90 1.56 0.60 1.60 0.82 0.01
H25 -0.60 0.03 2.94 -0.67 0.06 2.94 0.08 0.21 0.83 0.00

Sum of the work: 1.67 eV. Energy above the relaxed shape: 1.70 eV